**Electron affinities of radicals, computed (isolated molecules, 298.15 K, ±0.6 kcal/mol)**

radical: anion; electron affinity (kcal/mol)
O=C1[N]C(=O)C([N+](=O)[O-])C1OC(F)(F)F: O=C1[N-]C(=O)C([N+](=O)[O-])C1OC(F)(F)F; 121.0
O=C1NC(=O)C([N+](=O)[O-])[C]1OC(F)(F)F: O=C1NC(=O)C([N+](=O)[O-])[C-]1OC(F)(F)F; 77.4
O=C1[N]C(=O)C([SiH3])C1F: O=C1[N-]C(=O)C([SiH3])C1F; 102.7
O=C1NC(=O)C(F)[C]1[SiH3]: O=C1NC(=O)C(F)[C-]1[SiH3]; 72.4
O=C1NC(=O)C([SiH3])[C]1F: O=C1NC(=O)C([SiH3])[C-]1F; 50.1
O=C1NC(=O)C(S)[C]1c1ccc([N+](=O)[O-])cc1: O=C1NC(=O)C(S)[C-]1c1ccc([N+](=O)[O-])cc1; 75.2
O=C1NC(=O)C(c2ccc([N+](=O)[O-])cc2)[C]1S: O=C1NC(=O)C(c2ccc([N+](=O)[O-])cc2)[C-]1S; 61.0
O=C1NC(=O)C(c2ccc([N+](=O)[O-])cc2)C1[S]: O=C1NC(=O)C(c2ccc([N+](=O)[O-])cc2)C1[S-]; 74.9
O=C1NC(=O)C(O)[C]1c1ccccc1: O=C1NC(=O)C(O)[C-]1c1ccccc1; 58.4
O=C1NC(=O)C(c2ccccc2)[C]1O: O=C1NC(=O)C(c2ccccc2)[C-]1O; 42.5
[O]C1C(=O)NC(=O)C1c1ccccc1: O=C1NC(=O)C(c2ccccc2)C1[O-]; 70.0
O=C1NC(=O)C(CCl)[C]1c1ccco1: O=C1NC(=O)C(CCl)[C-]1c1ccco1; 52.2
O=C1[N]C(=O)C(c2ccco2)C1Cl: O=C1[N-]C(=O)C(c2ccco2)C1Cl; 105.7
O=C1NC(=O)C(c2ccco2)[C]1Cl: O=C1NC(=O)C(c2ccco2)[C-]1Cl; 56.0
O=C[C]1CC(=O)NC1=O: O=C[C-]1CC(=O)NC1=O; 73.8
O=CC1[CH]C(=O)NC1=O: O=CC1[CH-]C(=O)NC1=O; 57.1
O=CC1CC(=O)[N]C1=O: O=CC1CC(=O)[N-]C1=O; 102.1
[C]#CC1NC(=O)NC1=O: [C-]#CC1NC(=O)NC1=O; 86.0
C#C[C]1NC(=O)NC1=O: C#C[c-]1[nH]c(=O)[nH]c1=O; 48.5
C#CC1[N]C(=O)NC1=O: C#CC1[N-]C(=O)NC1=O; 80.5
C#CC1NC(=O)[N]C1=O: C#CC1NC(=O)[N-]C1=O; 97.6